## Computed electron affinities of radicals (isolated molecules, 298.15 K, from a machine-learned potential, ±2 kJ/mol)

radical,anion,electron affinity (kJ/mol)
[C]#CN1CC(CO)CC1=O,[C-]#CN1CC(CO)CC1=O,276.0
C#CN1CC(C[O])CC1=O,C#CN1CC(C[O-])CC1=O,248.3
C#CN1CC(CO)[CH]C1=O,C#CN1CC(CO)[CH-]C1=O,204.9